**Computed bond lengths and angles (gas phase, atoms numbered as in the SMILES, hydrogens last)**

C#C[C@@]1(Cl)CN[C@@H]2C[C@@](O)([C@@H](N)NC(C)=O)OC[C@@H]21:

bond	length (Å)
C1#C2	1.205
C2-C3	1.457
C3-Cl4	1.806
C3-C5	1.562
C5-N6	1.466
N6-C7	1.468
C7-C8	1.518
C8-C9	1.519
C9-O10	1.408
C9-C11	1.534
C11-N12	1.459
C11-N13	1.437
N13-C14	1.366
C14-C15	1.508
C14=O16	1.217
C9-O17	1.413
O17-C18	1.424
C18-C19	1.521
C19-C3	1.537
C19-C7	1.538

angle	value (degrees)
C1-C2-C3	177.7
C2-C3-Cl4	107.5
C2-C3-C5	111.3
C2-C3-C19	110.3
Cl4-C3-C5	111.0
Cl4-C3-C19	113.0
C5-C3-C19	103.8
C3-C5-N6	106.8
C5-N6-C7	106.7
N6-C7-C8	112.9
N6-C7-C19	105.1
C8-C7-C19	113.2
C7-C8-C9	112.8
C8-C9-O10	108.9

C#C[C@@]1(Cl)CN[C@@H]2C[C@](O)([C@H](N)NC(C)=O)OC[C@H]21:

bond	length (Å)
C1#C2	1.205
C2-C3	1.456
C3-Cl4	1.805
C3-C5	1.577
C5-N6	1.466
N6-C7	1.461
C7-C8	1.509
C8-C9	1.528
C9-O10	1.403
C9-C11	1.534
C11-N12	1.459
C11-N13	1.437
N13-C14	1.365
C14-C15	1.509
C14=O16	1.217
C9-O17	1.418
O17-C18	1.432
C18-C19	1.509
C19-C3	1.532
C19-C7	1.522

angle	value (degrees)
C1-C2-C3	177.6
C2-C3-Cl4	108.0
C2-C3-C5	111.6
C2-C3-C19	113.1
Cl4-C3-C5	111.2
Cl4-C3-C19	110.5
C5-C3-C19	102.4
C3-C5-N6	107.8
C5-N6-C7	103.1
N6-C7-C8	117.1
N6-C7-C19	104.3
C8-C7-C19	109.8
C7-C8-C9	108.2
C8-C9-O10	107.7

C#C[C@@]1(Cl)CNOC1:

bond	length (Å)
C1#C2	1.204
C2-C3	1.450
C3-Cl4	1.807
C3-C5	1.534
C5-N6	1.446
N6-O7	1.436
O7-C8	1.437
C8-C3	1.534

angle	value (degrees)
C1-C2-C3	178.1
C2-C3-Cl4	109.2
C2-C3-C5	114.9
C2-C3-C8	114.5
Cl4-C3-C5	108.1
Cl4-C3-C8	109.3
C5-C3-C8	100.4
C3-C5-N6	104.1
C5-N6-O7	103.1
N6-O7-C8	109.3
O7-C8-C3	106.2

C#C[C@@]1(Cl)OC[C@@H](C(=O)O)[C@@H]1C(=O)OC:

bond	length (Å)
C1#C2	1.203
C2-C3	1.452
C3-Cl4	1.842
C3-O5	1.373
O5-C6	1.441
C6-C7	1.530
C7-C8	1.521
C8=O9	1.200
C8-O10	1.338
C7-C11	1.536
C11-C12	1.508
C12=O13	1.213
C12-O14	1.320
O14-C15	1.438
C11-C3	1.538

angle	value (degrees)
C1-C2-C3	178.6
C2-C3-Cl4	108.0
C2-C3-O5	110.1
C2-C3-C11	116.4
Cl4-C3-O5	110.2
Cl4-C3-C11	107.4
O5-C3-C11	104.6
C3-O5-C6	109.1
O5-C6-C7	106.6
C6-C7-C8	113.7
C6-C7-C11	103.3
C8-C7-C11	112.7
C7-C8-O9	123.8
C7-C8-O10	114.5

C#C[C@@]1(Cl)OC[C@H](C(=O)O)[C@H]1C(=O)OC:

bond	length (Å)
C1#C2	1.203
C2-C3	1.453
C3-Cl4	1.841
C3-O5	1.372
O5-C6	1.436
C6-C7	1.536
C7-C8	1.511
C8=O9	1.201
C8-O10	1.347
C7-C11	1.534
C11-C12	1.515
C12=O13	1.205
C12-O14	1.334
O14-C15	1.434
C11-C3	1.544

angle	value (degrees)
C1-C2-C3	178.5
C2-C3-Cl4	107.5
C2-C3-O5	110.4
C2-C3-C11	116.8
Cl4-C3-O5	110.1
Cl4-C3-C11	106.1
O5-C3-C11	105.8
C3-O5-C6	108.7
O5-C6-C7	106.4
C6-C7-C8	112.4
C6-C7-C11	104.4
C8-C7-C11	114.3
C7-C8-O9	125.2
C7-C8-O10	111.8

C#C[C@@]1(F)[C@@H](O)CCCO[C@]1(Cl)C#N:

bond	length (Å)
C1#C2	1.203
C2-C3	1.458
C3-F4	1.392
C3-C5	1.550
C5-O6	1.408
C5-C7	1.521
C7-C8	1.524
C8-C9	1.513
C9-O10	1.439
O10-C11	1.370
C11-Cl12	1.805
C11-C13	1.475
C13#N14	1.155
C11-C3	1.568

angle	value (degrees)
C1-C2-C3	177.5
C2-C3-F4	107.2
C2-C3-C5	112.6
C2-C3-C11	114.3
F4-C3-C5	106.9
F4-C3-C11	105.0
C5-C3-C11	110.3
C3-C5-O6	108.8
C3-C5-C7	113.7
O6-C5-C7	105.6
C5-C7-C8	116.5
C7-C8-C9	114.5
C8-C9-O10	108.6
C9-O10-C11	118.3